## Torsional profiles, calculated (isolated molecules, the rest relaxed at each angle, atoms numbered as in the SMILES, hydrogens last, machine-learned potential, ±0.4 kJ/mol)

### CP(C)[C@@H]1NC(=O)NC1=O

C1-P2-C4-N5 angle (degrees)	relative energy (kJ/mol)
0	24
30	13
60	8
90	19
120	22
150	10
180	0
210	8
240	17
270	11
300	8
330	19

### Cc1ccc(/C=C/C=N)cc1

C6-C7-C8-N9 angle (degrees)	relative energy (kJ/mol)
0	13
30	12
60	18
90	28
120	21
150	6
180	0
210	6
240	21
270	28
300	18
330	12

### O=C1CC[C@@H]1O

C4-C5-O6-H12 angle (degrees)	relative energy (kJ/mol)
0	13
30	14
60	11
90	9
120	8
150	6
180	3
210	1
240	0
270	0
300	2
330	7

### CS(=O)(=O)/C=N/N

C1-S2-C5-N6 angle (degrees)	relative energy (kJ/mol)
0	0
30	1
60	4
90	6
120	9
150	16
180	22
210	16
240	9
270	6
300	4
330	1

### FC/C=C/P

F1-C2-C3-C4 angle (degrees)	relative energy (kJ/mol)
0	0
30	5
60	10
90	5
120	0
150	3
180	9
210	3
240	0
270	5
300	10
330	5